# Reaction enthalpies from bond strengths (calculated, gas phase, 298.15 K, bond dissociation enthalpies in kcal/mol, machine-learned potential, ±0.5 kcal/mol)

N=CCc1ccco1 + O (water) -> OCc1ccco1 (furfuryl alcohol) + C=N
Broken: C-C in N=CCc1ccco1 73.3, O-H in O (water) 118.6
Formed: C-O in OCc1ccco1 (furfuryl alcohol) 77.7, C-H in C=N 95.9
ΔH = 191.9 - 173.6 = 18.3 kcal/mol

N=CCc1cccs1 + ClCl (chlorine) -> Clc1cccs1 (2-chlorothiophene) + N=CCCl
Broken: C-C in N=CCc1cccs1 97.2, Cl-Cl in ClCl (chlorine) 57.8
Formed: C-Cl in Clc1cccs1 (2-chlorothiophene) 97.8, C-Cl in N=CCCl 72.8
ΔH = 155.0 - 170.6 = -15.6 kcal/mol